# Computed conformers (gas phase, atoms numbered as in the SMILES, hydrogens last, ±0.004 eV)

## CC[C@@]12C[C@H](C(F)F)CCC[C@@]1(C(C)=O)N[C@@H]2C#N

conformer,shape,ΔE (eV)
1,C1-C2-C3-C4 56°; C4-C5-C6-F7 55°; C11-C12-C13-C14 83°,0.000
2,C1-C2-C3-C4 55°; C4-C5-C6-F7 -72°; C11-C12-C13-C14 68°,0.059
3,C1-C2-C3-C4 56°; C4-C5-C6-F7 169°; C11-C12-C13-C14 53°,0.060
4,C1-C2-C3-C4 54°; C4-C5-C6-F7 55°; C11-C12-C13-C14 95°,0.073
5,C1-C2-C3-C4 56°; C4-C5-C6-F7 -61°; C11-C12-C13-C14 174°,0.135

## CC[C@@]12C[C@H](C(F)F)CCC[C@@]1(C(C)=O)N[C@H]2C#N

conformer,shape,ΔE (eV)
1,C1-C2-C3-C4 50°; C4-C5-C6-F7 56°; C11-C12-C13-C14 31°,0.000
2,C1-C2-C3-C4 50°; C4-C5-C6-F7 -70°; C11-C12-C13-C14 29°,0.005
3,C1-C2-C3-C4 50°; C4-C5-C6-F7 174°; C11-C12-C13-C14 39°,0.079
4,C1-C2-C3-C4 50°; C4-C5-C6-F7 -61°; C11-C12-C13-C14 173°,0.122

## [N-]=[N+]=Nc1ccc(C(F)(F)F)o1

conformer,shape,ΔE (eV)
1,N2-N3-C4-C5 180°; C6-C7-C8-F9 0°,0.000
2,N2-N3-C4-C5 0°; C6-C7-C8-F9 120°,0.022

14
[N-]=[N+]=Nc1ccc(C(F)(F)F)o1 conformer 1, 0.000 eV
N 1.7354 -1.1813 -3.3165
N 1.7944 -0.4096 -2.4950
N 1.9861 0.4971 -1.6673
C 1.0856 0.5349 -0.6120
C 1.0237 1.3870 0.4424
C -0.1026 0.9562 1.2129
C -0.6197 -0.1098 0.5618
C -1.7709 -1.0007 0.8454
F -2.3670 -0.6185 1.9746
F -2.6818 -0.9740 -0.1321
F -1.3954 -2.2756 0.9871
O 0.0961 -0.3890 -0.5673
H 1.6924 2.2039 0.6385
H -0.4761 1.3796 2.1274

14
[N-]=[N+]=Nc1ccc(C(F)(F)F)o1 conformer 2, 0.022 eV
N -3.7352 2.2389 -0.2186
N -2.8682 1.7362 0.3028
N -1.9757 1.2251 0.9948
C -0.9802 0.5971 0.2526
C -0.7446 0.3995 -1.0730
C 0.4810 -0.3368 -1.1301
C 0.8684 -0.5149 0.1531
C 2.0421 -1.1930 0.7567
F 2.7851 -0.3578 1.4878
F 2.8136 -1.6919 -0.2101
F 1.6857 -2.1987 1.5601
O -0.0167 0.0520 1.0197
H -1.3569 0.7297 -1.8926
H 1.0016 -0.6854 -2.0033

## CC#CC[C@@H](F)C(=O)O

conformer,shape,ΔE (eV)
1,C3-C4-C5-F6 -63°; C4-C5-C7-O8 64°; C5-C7-O9-H16 1°,0.000
2,C3-C4-C5-F6 -179°; C4-C5-C7-O8 112°; C5-C7-O9-H16 180°,0.030
3,C3-C4-C5-F6 64°; C4-C5-C7-O8 59°; C5-C7-O9-H16 -180°,0.031
4,C3-C4-C5-F6 64°; C4-C5-C7-O8 -108°; C5-C7-O9-H16 -179°,0.036
5,C3-C4-C5-F6 179°; C4-C5-C7-O8 -67°; C5-C7-O9-H16 -177°,0.037

16
CC#CC[C@@H](F)C(=O)O conformer 1, 0.000 eV
C -0.1132 2.0719 2.2005
C -0.0812 0.7876 1.5082
C -0.0517 -0.2783 0.9460
C -0.0069 -1.5405 0.2121
C -0.2516 -1.3415 -1.2739
F -1.5291 -0.8234 -1.4717
C 0.7797 -0.4004 -1.8814
O 1.9393 -0.6956 -1.9153
O 0.3073 0.7515 -2.3632
H -1.0755 2.2236 2.6851
H 0.0493 2.8875 1.4988
H 0.6643 2.1174 2.9603
H -0.7563 -2.2339 0.5925
H 0.9716 -2.0082 0.3208
H -0.1994 -2.2910 -1.8034
H -0.6466 0.7733 -2.2154

16
CC#CC[C@@H](F)C(=O)O conformer 2, 0.030 eV
C 0.5030 2.5839 1.6394
C 0.3327 1.6734 0.5118
C 0.1992 0.9187 -0.4188
C 0.0100 -0.0576 -1.4876
C -0.9037 -1.1921 -1.0453
F -1.0144 -2.0893 -2.0908
C -0.3600 -1.9179 0.1721
O -0.8703 -1.8905 1.2579
O 0.7755 -2.5754 -0.1101
H 1.4961 3.0284 1.6277
H -0.2314 3.3859 1.6040
H 0.3788 2.0487 2.5788
H -0.4390 0.4067 -2.3652
H 0.9651 -0.4883 -1.7881
H -1.8982 -0.8311 -0.7940
H 1.0566 -3.0037 0.7081

16
CC#CC[C@@H](F)C(=O)O conformer 3, 0.031 eV
C 2.2459 -0.0075 2.8394
C 1.3698 -0.2694 1.7017
C 0.6534 -0.4915 0.7583
C -0.2181 -0.7424 -0.3851
C -0.8640 0.5371 -0.8995
F 0.0985 1.3922 -1.3756
C -1.8801 0.2066 -1.9758
O -2.8202 -0.5137 -1.7665
O -1.6232 0.7836 -3.1528
H 1.8780 -0.5066 3.7335
H 3.2528 -0.3673 2.6375
H 2.3013 1.0600 3.0426
H -1.0174 -1.4323 -0.1156
H 0.3494 -1.1937 -1.2008
H -1.3960 1.0413 -0.0920
H -2.3301 0.5034 -3.7491

16
CC#CC[C@@H](F)C(=O)O conformer 4, 0.036 eV
C -2.9973 -1.0437 1.6743
C -1.6571 -0.7649 1.1679
C -0.5492 -0.5298 0.7557
C 0.7803 -0.2257 0.2357
C 0.7363 0.8701 -0.8237
F 0.3111 2.0429 -0.2613
C 2.1130 1.0925 -1.4189
O 2.8175 2.0393 -1.2238
O 2.4520 0.0464 -2.2005
H -3.7411 -0.4778 1.1170
H -3.2336 -2.1019 1.5808
H -3.0764 -0.7669 2.7236
H 1.4368 0.1076 1.0410
H 1.2242 -1.1158 -0.2102
H 0.0446 0.5989 -1.6217
H 3.3389 0.2288 -2.5357

## C=CN1CC[C@@H](Cc2ccccc2)C1

conformer,shape,ΔE (eV)
1,C1-C2-N3-C4 -11°; C5-C6-C7-C8 176°; C6-C7-C8-C9 -100°,0.000
2,C1-C2-N3-C4 161°; C5-C6-C7-C8 -62°; C6-C7-C8-C9 100°,0.008
3,C1-C2-N3-C4 -12°; C5-C6-C7-C8 179°; C6-C7-C8-C9 78°,0.009
4,C1-C2-N3-C4 162°; C5-C6-C7-C8 180°; C6-C7-C8-C9 75°,0.011
5,C1-C2-N3-C4 -11°; C5-C6-C7-C8 -64°; C6-C7-C8-C9 104°,0.015

## CS(=O)(=O)CO[SiH2]CCO

conformer,shape,ΔE (eV)
1,C1-S2-C5-O6 56°; S2-C5-O6-Si7 115°; C5-O6-Si7-C8 -79°; O6-Si7-C8-C9 88°; Si7-C8-C9-O10 -48°; hydrogen bond O10-H···O3 1.94 Å,0.000
2,C1-S2-C5-O6 -61°; S2-C5-O6-Si7 -99°; C5-O6-Si7-C8 137°; O6-Si7-C8-C9 -60°; Si7-C8-C9-O10 -59°; hydrogen bond O10-H···O3 1.96 Å,0.085
3,C1-S2-C5-O6 56°; S2-C5-O6-Si7 107°; C5-O6-Si7-C8 -73°; O6-Si7-C8-C9 -59°; Si7-C8-C9-O10 155°; hydrogen bond O10-H···O3 2.26 Å,0.146
4,C1-S2-C5-O6 -58°; S2-C5-O6-Si7 -106°; C5-O6-Si7-C8 72°; O6-Si7-C8-C9 -82°; Si7-C8-C9-O10 155°; hydrogen bond O10-H···O3 2.27 Å,0.179
5,C1-S2-C5-O6 63°; S2-C5-O6-Si7 87°; C5-O6-Si7-C8 -131°; O6-Si7-C8-C9 48°; Si7-C8-C9-O10 -74°,0.199